## Computed enthalpies of homolysis (isolated molecules, 298.15 K, machine-learned potential, ±0.5 kcal/mol)

### CCC(C)c1ccccc1

{"bond": "C-C", "radicals_formed": "methyl radical ([CH3]) + [CH2]C(C)c1ccccc1", "enthalpy_of_homolysis_kcal_per_mol": 90.0}
{"bond": "C-C", "radicals_formed": "ethyl radical ([CH2]C) + C[CH]c1ccccc1", "enthalpy_of_homolysis_kcal_per_mol": 76.0}
{"bond": "C-C", "radicals_formed": "CC[CH]c1ccccc1 + methyl radical ([CH3])", "enthalpy_of_homolysis_kcal_per_mol": 77.3}
{"bond": "C-C", "radicals_formed": "C[CH]CC + phenyl radical ([c]1ccccc1)", "enthalpy_of_homolysis_kcal_per_mol": 101.2}
{"bond": "C-H", "radicals_formed": "[CH2]CC(C)c1ccccc1 + hydrogen atom ([H])", "enthalpy_of_homolysis_kcal_per_mol": 101.5}
{"bond": "C-H", "radicals_formed": "C[CH]C(C)c1ccccc1 + hydrogen atom ([H])", "enthalpy_of_homolysis_kcal_per_mol": 98.9}
{"bond": "C-H", "radicals_formed": "CC[C](C)c1ccccc1 + hydrogen atom ([H])", "enthalpy_of_homolysis_kcal_per_mol": 87.4}
{"bond": "C-H", "radicals_formed": "[CH2]C(CC)c1ccccc1 + hydrogen atom ([H])", "enthalpy_of_homolysis_kcal_per_mol": 101.5}
{"bond": "C-H", "radicals_formed": "CCC(C)c1[c]cccc1 + hydrogen atom ([H])", "enthalpy_of_homolysis_kcal_per_mol": 112.5}
{"bond": "C-H", "radicals_formed": "CCC(C)c1c[c]ccc1 + hydrogen atom ([H])", "enthalpy_of_homolysis_kcal_per_mol": 112.4}
{"bond": "C-H", "radicals_formed": "CCC(C)c1cc[c]cc1 + hydrogen atom ([H])", "enthalpy_of_homolysis_kcal_per_mol": 112.9}

### CCC(C)c1ccco1

{"bond": "C-C", "radicals_formed": "methyl radical ([CH3]) + [CH2]C(C)c1ccco1", "enthalpy_of_homolysis_kcal_per_mol": 91.0}
{"bond": "C-C", "radicals_formed": "ethyl radical ([CH2]C) + C[CH]c1ccco1", "enthalpy_of_homolysis_kcal_per_mol": 73.5}
{"bond": "C-C", "radicals_formed": "CC[CH]c1ccco1 + methyl radical ([CH3])", "enthalpy_of_homolysis_kcal_per_mol": 74.7}
{"bond": "C-C", "radicals_formed": "C[CH]CC + [c]1ccco1", "enthalpy_of_homolysis_kcal_per_mol": 111.0}
{"bond": "C-H", "radicals_formed": "[CH2]CC(C)c1ccco1 + hydrogen atom ([H])", "enthalpy_of_homolysis_kcal_per_mol": 101.4}
{"bond": "C-H", "radicals_formed": "C[CH]C(C)c1ccco1 + hydrogen atom ([H])", "enthalpy_of_homolysis_kcal_per_mol": 99.6}
{"bond": "C-H", "radicals_formed": "CC[C](C)c1ccco1 + hydrogen atom ([H])", "enthalpy_of_homolysis_kcal_per_mol": 83.7}
{"bond": "C-H", "radicals_formed": "[CH2]C(CC)c1ccco1 + hydrogen atom ([H])", "enthalpy_of_homolysis_kcal_per_mol": 102.3}
{"bond": "C-H", "radicals_formed": "CCC(C)c1[c]cco1 + hydrogen atom ([H])", "enthalpy_of_homolysis_kcal_per_mol": 119.9}
{"bond": "C-H", "radicals_formed": "CCC(C)c1c[c]co1 + hydrogen atom ([H])", "enthalpy_of_homolysis_kcal_per_mol": 119.7}
{"bond": "C-H", "radicals_formed": "CCC(C)c1cc[c]o1 + hydrogen atom ([H])", "enthalpy_of_homolysis_kcal_per_mol": 119.6}

### CCC(C)c1ccncc1

{"bond": "C-C", "radicals_formed": "methyl radical ([CH3]) + [CH2]C(C)c1ccncc1", "enthalpy_of_homolysis_kcal_per_mol": 90.1}
{"bond": "C-C", "radicals_formed": "ethyl radical ([CH2]C) + C[CH]c1ccncc1", "enthalpy_of_homolysis_kcal_per_mol": 76.7}
{"bond": "C-C", "radicals_formed": "CC[CH]c1ccncc1 + methyl radical ([CH3])", "enthalpy_of_homolysis_kcal_per_mol": 77.8}
{"bond": "C-C", "radicals_formed": "C[CH]CC + [c]1ccncc1", "enthalpy_of_homolysis_kcal_per_mol": 101.4}
{"bond": "C-H", "radicals_formed": "[CH2]CC(C)c1ccncc1 + hydrogen atom ([H])", "enthalpy_of_homolysis_kcal_per_mol": 101.6}
{"bond": "C-H", "radicals_formed": "C[CH]C(C)c1ccncc1 + hydrogen atom ([H])", "enthalpy_of_homolysis_kcal_per_mol": 99.1}
{"bond": "C-H", "radicals_formed": "CC[C](C)c1ccncc1 + hydrogen atom ([H])", "enthalpy_of_homolysis_kcal_per_mol": 87.4}
{"bond": "C-H", "radicals_formed": "[CH2]C(CC)c1ccncc1 + hydrogen atom ([H])", "enthalpy_of_homolysis_kcal_per_mol": 101.7}
{"bond": "C-H", "radicals_formed": "CCC(C)c1[c]cncc1 + hydrogen atom ([H])", "enthalpy_of_homolysis_kcal_per_mol": 113.1}
{"bond": "C-H", "radicals_formed": "CCC(C)c1c[c]ncc1 + hydrogen atom ([H])", "enthalpy_of_homolysis_kcal_per_mol": 107.1}

### C#CC(C)CCC#N

{"bond": "C-C", "radicals_formed": "[C]#C + C[CH]CCC#N", "enthalpy_of_homolysis_kcal_per_mol": 124.3}
{"bond": "C-C", "radicals_formed": "C#C[CH]CCC#N + methyl radical ([CH3])", "enthalpy_of_homolysis_kcal_per_mol": 79.1}
{"bond": "C-C", "radicals_formed": "C#C[CH]C + [CH2]CC#N", "enthalpy_of_homolysis_kcal_per_mol": 79.6}
{"bond": "C-C", "radicals_formed": "C#CC([CH2])C + [CH2]C#N", "enthalpy_of_homolysis_kcal_per_mol": 85.2}
{"bond": "C-C", "radicals_formed": "C#CC(C)C[CH2] + [C]#N", "enthalpy_of_homolysis_kcal_per_mol": 121.7}
{"bond": "C-H", "radicals_formed": "[C]#CC(C)CCC#N + hydrogen atom ([H])", "enthalpy_of_homolysis_kcal_per_mol": 133.2}
{"bond": "C-H", "radicals_formed": "C#C[C](C)CCC#N + hydrogen atom ([H])", "enthalpy_of_homolysis_kcal_per_mol": 87.4}
{"bond": "C-H", "radicals_formed": "C#CC([CH2])CCC#N + hydrogen atom ([H])", "enthalpy_of_homolysis_kcal_per_mol": 103.4}
{"bond": "C-H", "radicals_formed": "C#CC(C)[CH]CC#N + hydrogen atom ([H])", "enthalpy_of_homolysis_kcal_per_mol": 102.0}
{"bond": "C-H", "radicals_formed": "C#CC(C)C[CH]C#N + hydrogen atom ([H])", "enthalpy_of_homolysis_kcal_per_mol": 93.5}

### C#CC(C)CCC(=O)OC

{"bond": "C-C", "radicals_formed": "[C]#C + C[CH]CCC(=O)OC", "enthalpy_of_homolysis_kcal_per_mol": 124.8}
{"bond": "C-C", "radicals_formed": "C#C[CH]CCC(=O)OC + methyl radical ([CH3])", "enthalpy_of_homolysis_kcal_per_mol": 79.1}
{"bond": "C-C", "radicals_formed": "C#C[CH]C + [CH2]CC(=O)OC", "enthalpy_of_homolysis_kcal_per_mol": 78.7}
{"bond": "C-C", "radicals_formed": "C#CC([CH2])C + [CH2]C(=O)OC", "enthalpy_of_homolysis_kcal_per_mol": 88.2}
{"bond": "C-C", "radicals_formed": "C#CC(C)C[CH2] + CO[C]=O", "enthalpy_of_homolysis_kcal_per_mol": 94.7}
{"bond": "C-O", "radicals_formed": "C#CC(C)CC[C]=O + methoxy radical (C[O])", "enthalpy_of_homolysis_kcal_per_mol": 100.6}
{"bond": "C-O", "radicals_formed": "C#CC(C)CCC([O])=O + methyl radical ([CH3])", "enthalpy_of_homolysis_kcal_per_mol": 88.0}
{"bond": "C-H", "radicals_formed": "[C]#CC(C)CCC(=O)OC + hydrogen atom ([H])", "enthalpy_of_homolysis_kcal_per_mol": 132.9}
{"bond": "C-H", "radicals_formed": "C#C[C](C)CCC(=O)OC + hydrogen atom ([H])", "enthalpy_of_homolysis_kcal_per_mol": 87.6}
{"bond": "C-H", "radicals_formed": "C#CC([CH2])CCC(=O)OC + hydrogen atom ([H])", "enthalpy_of_homolysis_kcal_per_mol": 102.8}
{"bond": "C-H", "radicals_formed": "C#CC(C)[CH]CC(=O)OC + hydrogen atom ([H])", "enthalpy_of_homolysis_kcal_per_mol": 101.2}
{"bond": "C-H", "radicals_formed": "C#CC(C)C[CH]C(=O)OC + hydrogen atom ([H])", "enthalpy_of_homolysis_kcal_per_mol": 94.7}
{"bond": "C-H", "radicals_formed": "C#CC(C)CCC(=O)O[CH2] + hydrogen atom ([H])", "enthalpy_of_homolysis_kcal_per_mol": 99.4}

### C#CC(C)CCCc1ccccc1

{"bond": "C-C", "radicals_formed": "[C]#C + C[CH]CCCc1ccccc1", "enthalpy_of_homolysis_kcal_per_mol": 123.6}
{"bond": "C-C", "radicals_formed": "C#C[CH]CCCc1ccccc1 + methyl radical ([CH3])", "enthalpy_of_homolysis_kcal_per_mol": 78.0}
{"bond": "C-C", "radicals_formed": "C#C[CH]C + [CH2]CCc1ccccc1", "enthalpy_of_homolysis_kcal_per_mol": 78.0}
{"bond": "C-C", "radicals_formed": "C#CC([CH2])C + [CH2]Cc1ccccc1", "enthalpy_of_homolysis_kcal_per_mol": 91.4}
{"bond": "C-C", "radicals_formed": "C#CC(C)C[CH2] + benzyl radical ([CH2]c1ccccc1)", "enthalpy_of_homolysis_kcal_per_mol": 77.6}
{"bond": "C-C", "radicals_formed": "C#CC(C)CC[CH2] + phenyl radical ([c]1ccccc1)", "enthalpy_of_homolysis_kcal_per_mol": 103.0}
{"bond": "C-H", "radicals_formed": "[C]#CC(C)CCCc1ccccc1 + hydrogen atom ([H])", "enthalpy_of_homolysis_kcal_per_mol": 133.0}
{"bond": "C-H", "radicals_formed": "C#C[C](C)CCCc1ccccc1 + hydrogen atom ([H])", "enthalpy_of_homolysis_kcal_per_mol": 86.1}
{"bond": "C-H", "radicals_formed": "C#CC([CH2])CCCc1ccccc1 + hydrogen atom ([H])", "enthalpy_of_homolysis_kcal_per_mol": 103.3}
{"bond": "C-H", "radicals_formed": "C#CC(C)[CH]CCc1ccccc1 + hydrogen atom ([H])", "enthalpy_of_homolysis_kcal_per_mol": 99.7}
{"bond": "C-H", "radicals_formed": "C#CC(C)C[CH]Cc1ccccc1 + hydrogen atom ([H])", "enthalpy_of_homolysis_kcal_per_mol": 98.9}
{"bond": "C-H", "radicals_formed": "C#CC(C)CC[CH]c1ccccc1 + hydrogen atom ([H])", "enthalpy_of_homolysis_kcal_per_mol": 87.3}
{"bond": "C-H", "radicals_formed": "C#CC(C)CCCc1[c]cccc1 + hydrogen atom ([H])", "enthalpy_of_homolysis_kcal_per_mol": 112.2}
{"bond": "C-H", "radicals_formed": "C#CC(C)CCCc1c[c]ccc1 + hydrogen atom ([H])", "enthalpy_of_homolysis_kcal_per_mol": 112.4}
{"bond": "C-H", "radicals_formed": "C#CC(C)CCCc1cc[c]cc1 + hydrogen atom ([H])", "enthalpy_of_homolysis_kcal_per_mol": 112.9}

### C#CC(C)CCF

{"bond": "C-C", "radicals_formed": "[C]#C + C[CH]CCF", "enthalpy_of_homolysis_kcal_per_mol": 124.1}
{"bond": "C-C", "radicals_formed": "C#C[CH]CCF + methyl radical ([CH3])", "enthalpy_of_homolysis_kcal_per_mol": 79.0}
{"bond": "C-C", "radicals_formed": "C#C[CH]C + [CH2]CF", "enthalpy_of_homolysis_kcal_per_mol": 78.9}
{"bond": "C-C", "radicals_formed": "C#CC([CH2])C + [CH2]F", "enthalpy_of_homolysis_kcal_per_mol": 93.6}
{"bond": "C-F", "radicals_formed": "C#CC(C)C[CH2] + fluorine atom ([F])", "enthalpy_of_homolysis_kcal_per_mol": 113.4}
{"bond": "C-H", "radicals_formed": "[C]#CC(C)CCF + hydrogen atom ([H])", "enthalpy_of_homolysis_kcal_per_mol": 133.1}
{"bond": "C-H", "radicals_formed": "C#C[C](C)CCF + hydrogen atom ([H])", "enthalpy_of_homolysis_kcal_per_mol": 87.5}
{"bond": "C-H", "radicals_formed": "C#CC([CH2])CCF + hydrogen atom ([H])", "enthalpy_of_homolysis_kcal_per_mol": 102.7}
{"bond": "C-H", "radicals_formed": "C#CC(C)[CH]CF + hydrogen atom ([H])", "enthalpy_of_homolysis_kcal_per_mol": 101.7}
{"bond": "C-H", "radicals_formed": "C#CC(C)C[CH]F + hydrogen atom ([H])", "enthalpy_of_homolysis_kcal_per_mol": 99.9}

### C#CC(C)CCS

{"bond": "C-C", "radicals_formed": "[C]#C + C[CH]CCS", "enthalpy_of_homolysis_kcal_per_mol": 124.2}
{"bond": "C-C", "radicals_formed": "C#C[CH]CCS + methyl radical ([CH3])", "enthalpy_of_homolysis_kcal_per_mol": 78.8}
{"bond": "C-C", "radicals_formed": "C#C[CH]C + [CH2]CS", "enthalpy_of_homolysis_kcal_per_mol": 77.2}
{"bond": "C-C", "radicals_formed": "C#CC([CH2])C + [CH2]S", "enthalpy_of_homolysis_kcal_per_mol": 85.1}
{"bond": "C-S", "radicals_formed": "C#CC(C)C[CH2] + sulfanyl radical ([SH])", "enthalpy_of_homolysis_kcal_per_mol": 75.1}
{"bond": "C-H", "radicals_formed": "[C]#CC(C)CCS + hydrogen atom ([H])", "enthalpy_of_homolysis_kcal_per_mol": 132.8}
{"bond": "C-H", "radicals_formed": "C#C[C](C)CCS + hydrogen atom ([H])", "enthalpy_of_homolysis_kcal_per_mol": 87.3}
{"bond": "C-H", "radicals_formed": "C#CC([CH2])CCS + hydrogen atom ([H])", "enthalpy_of_homolysis_kcal_per_mol": 102.5}
{"bond": "C-H", "radicals_formed": "C#CC(C)[CH]CS + hydrogen atom ([H])", "enthalpy_of_homolysis_kcal_per_mol": 99.1}
{"bond": "C-H", "radicals_formed": "C#CC(C)C[CH]S + hydrogen atom ([H])", "enthalpy_of_homolysis_kcal_per_mol": 94.1}
{"bond": "S-H", "radicals_formed": "C#CC(C)CC[S] + hydrogen atom ([H])", "enthalpy_of_homolysis_kcal_per_mol": 86.7}